Calculated reaction thermochemistry (gas phase, 298.15 K, ±2 to 5 kJ/mol)

reaction	type	heat of reaction (kJ/mol)
N#CCOCCN + ClCl ⇌ N#CCOCC(N)Cl + Cl	chlorination of a saturated carbon	-141
C#Cn1nnc(S)n1 + [H][H] ⇌ C=Cn1nnc(S)n1	hydrogenation of the C#C bond to C=C	-238
C=CC(F)CC(F)C=C + Br ⇌ C=CC(F)CC(F)C(C)Br	addition of hydrogen bromide to the C=C bond	-78
COC(=O)c1ccc(C#N)cc1 + C ⇌ C#N + COC(=O)c1ccc(C)cc1	exchange of groups with methane	32
CCc1nc(N(C)C)c(C(=O)Nc2cnc[nH]2)c(O)c1CC + O[N+](=O)[O-] ⇌ CCc1nc(N(C)C)c(C(=O)Nc2[nH]cnc2[N+](=O)[O-])c(O)c1CC + O	nitration of the aromatic ring with nitric acid	-143
NCCC(O)CCO ⇌ NCCC=CCO + O	loss of water	56
C=CC(SC=CC(F)F)C(=O)OC + C=CC=C ⇌ C=CC(SC1CC=CCC1C(F)F)C(=O)OC	Diels-Alder reaction with 1,3-butadiene	-172
NC(=O)c1c[nH]c2cc(F)ccc12 + O[N+](=O)[O-] ⇌ NC(=O)c1c[nH]c2cc(F)c([N+](=O)[O-])cc12 + O	nitration of the aromatic ring with nitric acid	-100
Cc1csc(C(C)C)n1 + O[N+](=O)[O-] ⇌ Cc1nc(C(C)C)sc1[N+](=O)[O-] + O	nitration of the aromatic ring with nitric acid	-107
CC(C)c1cccc(C(=O)NCN)c1 + O ⇌ CC(C)c1cccc(C(=O)O)c1 + NCN	hydrolysis of the C(=O)-N bond	24
Nc1cccc([N+](=O)[O-])n1 + ClCl ⇌ Nc1nc([N+](=O)[O-])ccc1Cl + Cl	chlorination of the aromatic ring	-121
C#CCNC(=O)OCCc1ccccc1 + O ⇌ C#CCN + O=C(O)OCCc1ccccc1	hydrolysis of the C(=O)-N bond	28